Bond lengths and angles (computed, gas phase, atoms numbered as in the SMILES, hydrogens last):

**O=C1CC[C@H](C(F)(F)F)C[C@@H]1S**

bond: length (Å)
O1=C2: 1.208
C2-C3: 1.511
C3-C4: 1.530
C4-C5: 1.526
C5-C6: 1.510
C6-F7: 1.338
C6-F8: 1.339
C6-F9: 1.339
C5-C10: 1.528
C10-C11: 1.535
C11-S12: 1.808
C11-C2: 1.524
C3-H13: 1.087
C3-H14: 1.094
C4-H15: 1.088
C4-H16: 1.092
C5-H17: 1.094
C10-H18: 1.089
C10-H19: 1.091
C11-H20: 1.094
S12-H21: 1.341

angle: value (degrees)
O1-C2-C3: 122.5
O1-C2-C11: 123.8
C3-C2-C11: 113.7
C2-C3-C4: 111.1
C3-C4-C5: 110.4
C4-C5-C6: 111.0
C4-C5-C10: 110.8
C6-C5-C10: 110.8
C5-C6-F7: 111.6
C5-C6-F8: 111.5
C5-C6-F9: 112.1
F7-C6-F8: 107.1
F7-C6-F9: 107.2
F8-C6-F9: 107.1

**N#Cc1ccc([C@H]2O[C@@H]2[SiH3])cc1**

bond: length (Å)
N1#C2: 1.158
C2-C3: 1.434
C3:C4: 1.395
C4:C5: 1.387
C5:C6: 1.393
C6-C7: 1.484
C7-O8: 1.419
O8-C9: 1.451
C9-Si10: 1.870
C6:C11: 1.395
C11:C12: 1.386
C12:C3: 1.397
C9-C7: 1.479
C4-H13: 1.080
C5-H14: 1.082
C7-H15: 1.086
C9-H16: 1.087
Si10-H17: 1.473
Si10-H18: 1.476
Si10-H19: 1.474
C11-H20: 1.081
C12-H21: 1.080

angle: value (degrees)
N1-C2-C3: 179.9
C2-C3-C4: 119.9
C2-C3-C12: 119.9
C4-C3-C12: 120.2
C3-C4-C5: 119.5
C4-C5-C6: 120.5
C5-C6-C7: 119.7
C5-C6-C11: 119.7
C7-C6-C11: 120.6
C6-C7-O8: 116.7
C6-C7-C9: 120.8
O8-C7-C9: 60.0
C7-O8-C9: 62.1
O8-C9-Si10: 114.6

**COC(=O)[C@H]1C=C1c1ccc(N)cc1**

bond: length (Å)
C1-O2: 1.430
O2-C3: 1.348
C3=O4: 1.205
C3-C5: 1.490
C5-C6: 1.506
C6=C7: 1.294
C7-C8: 1.438
C8:C9: 1.399
C9:C10: 1.383
C10:C11: 1.400
C11-N12: 1.391
C11:C13: 1.397
C13:C14: 1.386
C7-C5: 1.507
C14:C8: 1.396
C1-H15: 1.087
C1-H16: 1.084
C1-H17: 1.087
C5-H18: 1.085
C6-H19: 1.072
C9-H20: 1.081
C10-H21: 1.082
N12-H22: 1.006
N12-H23: 1.006
C13-H24: 1.082
C14-H25: 1.082

angle: value (degrees)
C1-O2-C3: 114.2
O2-C3-O4: 123.3
O2-C3-C5: 111.0
O4-C3-C5: 125.7
C3-C5-C6: 118.3
C3-C5-C7: 117.8
C6-C5-C7: 50.9
C5-C6-C7: 64.6
C6-C7-C8: 154.4
C6-C7-C5: 64.5
C8-C7-C5: 141.0
C7-C8-C9: 121.1
C7-C8-C14: 120.2
C9-C8-C14: 118.6

**N#Cc1noc(C#N)c1[N+](=O)[O-]**

bond: length (Å)
N1#C2: 1.156
C2-C3: 1.426
C3:N4: 1.315
N4:O5: 1.379
O5:C6: 1.340
C6-C7: 1.418
C7#N8: 1.157
C6:C9: 1.359
C9-N10: 1.437
N10=O11: 1.220
N10-O12: 1.219
C9:C3: 1.419

angle: value (degrees)
N1-C2-C3: 179.0
C2-C3-N4: 119.9
C2-C3-C9: 129.4
N4-C3-C9: 110.6
C3-N4-O5: 106.1
N4-O5-C6: 109.7
O5-C6-C7: 117.6
O5-C6-C9: 109.0
C7-C6-C9: 133.3
C6-C7-N8: 178.2
C6-C9-N10: 127.2
C6-C9-C3: 104.5
N10-C9-C3: 128.3
C9-N10-O11: 116.5

**CC(C)[C@H](C=O)NC(=O)c1ccccc1**

bond: length (Å)
C1-C2: 1.524
C2-C3: 1.522
C2-C4: 1.542
C4-C5: 1.507
C5=O6: 1.208
C4-N7: 1.442
N7-C8: 1.366
C8=O9: 1.220
C8-C10: 1.495
C10:C11: 1.395
C11:C12: 1.390
C12:C13: 1.390
C13:C14: 1.392
C14:C15: 1.388
C15:C10: 1.394
C1-H16: 1.089
C1-H17: 1.090
C1-H18: 1.091
C2-H19: 1.095
C3-H20: 1.090
C3-H21: 1.088
C3-H22: 1.090
C4-H23: 1.095
C5-H24: 1.103
N7-H25: 1.009
C11-H26: 1.081
C12-H27: 1.081
C13-H28: 1.081
C14-H29: 1.081
C15-H30: 1.080

angle: value (degrees)
C1-C2-C3: 110.9
C1-C2-C4: 111.5
C3-C2-C4: 110.8
C2-C4-C5: 109.2
C2-C4-N7: 113.9
C5-C4-N7: 109.1
C4-C5-O6: 124.0
C4-N7-C8: 120.1
N7-C8-O9: 122.3
N7-C8-C10: 115.9
O9-C8-C10: 121.8
C8-C10-C11: 123.0
C8-C10-C15: 117.4
C11-C10-C15: 119.6

**COCC(=O)c1cccc([N+](=O)[O-])c1**

bond: length (Å)
C1-O2: 1.415
O2-C3: 1.406
C3-C4: 1.525
C4=O5: 1.213
C4-C6: 1.495
C6:C7: 1.397
C7:C8: 1.387
C8:C9: 1.391
C9:C10: 1.385
C10-N11: 1.471
N11=O12: 1.222
N11-O13: 1.221
C10:C14: 1.385
C14:C6: 1.394
C1-H15: 1.093
C1-H16: 1.085
C1-H17: 1.094
C3-H18: 1.093
C3-H19: 1.091
C7-H20: 1.080
C8-H21: 1.080
C9-H22: 1.078
C14-H23: 1.078

angle: value (degrees)
C1-O2-C3: 111.9
O2-C3-C4: 113.7
C3-C4-O5: 120.0
C3-C4-C6: 119.2
O5-C4-C6: 120.8
C4-C6-C7: 118.1
C4-C6-C14: 122.0
C7-C6-C14: 119.9
C6-C7-C8: 120.6
C7-C8-C9: 120.1
C8-C9-C10: 118.4
C9-C10-N11: 118.7
C9-C10-C14: 122.8
N11-C10-C14: 118.5